Computed conformers of CCCCc1ccnnc1/N=C/c1ccc(N)cc1 (gas phase, atoms numbered as in the SMILES, hydrogens last, ±0.004 eV):

conformer	shape	energy above the lowest (eV)
1	C1-C2-C3-C4 180°; C2-C3-C4-C5 179°; C3-C4-C5-C6 102°; N9-C10-N11-C12 -34°; N11-C12-C13-C14 -2°	0.000
2	C1-C2-C3-C4 179°; C2-C3-C4-C5 63°; C3-C4-C5-C6 -106°; N9-C10-N11-C12 33°; N11-C12-C13-C14 1°	0.006
3	C1-C2-C3-C4 -70°; C2-C3-C4-C5 -67°; C3-C4-C5-C6 -80°; N9-C10-N11-C12 36°; N11-C12-C13-C14 3°	0.011
4	C1-C2-C3-C4 178°; C2-C3-C4-C5 63°; C3-C4-C5-C6 -102°; N9-C10-N11-C12 -31°; N11-C12-C13-C14 179°	0.019